Molecules in contact, computed (isolated molecules, best geometry found, against the relaxed molecules far apart, ±0.4 kJ/mol)

pair: binding energy (kJ/mol) | closest contact
[SiH3]CCCBr with CC#N: 20.0 | H···N 2.50 Å
C#CCN=C=O with CF: 22.3 | H···F 2.50 Å
CC(=O)O with C1=CCC=C1: 24.0 | H···C 2.34 Å
CC(=O)[O-] with Fc1ccccc1: 57.0 | O···H 2.12 Å
CCC(C)=O with Cl: 28.0 | O···H 1.87 Å
c1cnc[nH]1 with CS(C)=O: 42.5 | H···O 1.86 Å